Electron affinities of radicals (calculated, gas phase, 298.15 K, ±2 kJ/mol):

{"radical": "CCc1ccncc1[NH]", "anion": "CCc1ccncc1[NH-]", "electron_affinity_kj_per_mol": 184.0}
{"radical": "[CH2]C(=O)Nc1cnccc1CC", "anion": "[CH2-]C(=O)Nc1cnccc1CC", "electron_affinity_kj_per_mol": 199.7}
{"radical": "CCc1ccncc1[O]", "anion": "CCc1ccncc1[O-]", "electron_affinity_kj_per_mol": 243.4}
{"radical": "CCc1ccncc1[N]C(C)=O", "anion": "CCc1ccncc1[N-]C(C)=O", "electron_affinity_kj_per_mol": 275.4}